# Conformers, calculated (gas phase, atoms numbered as in the SMILES, hydrogens last, ±0.004 eV)

## O=C[C@H](CF)COC(F)(F)F

conformer	shape	energy above the lowest (eV)
1	O1-C2-C3-C4 -11°; C2-C3-C4-F5 176°; C2-C3-C6-O7 60°; C3-C6-O7-C8 179°; C6-O7-C8-F9 -179°	0.000
2	O1-C2-C3-C4 123°; C2-C3-C4-F5 60°; C2-C3-C6-O7 -175°; C3-C6-O7-C8 178°; C6-O7-C8-F9 180°	0.029
3	O1-C2-C3-C4 154°; C2-C3-C4-F5 66°; C2-C3-C6-O7 72°; C3-C6-O7-C8 -174°; C6-O7-C8-F9 -59°	0.043
4	O1-C2-C3-C4 -23°; C2-C3-C4-F5 -70°; C2-C3-C6-O7 -168°; C3-C6-O7-C8 -177°; C6-O7-C8-F9 60°	0.055
5	O1-C2-C3-C4 -20°; C2-C3-C4-F5 -70°; C2-C3-C6-O7 -170°; C3-C6-O7-C8 102°; C6-O7-C8-F9 -56°	0.087

## O=C[C@H](CO)C1CCC1

conformer	shape	energy above the lowest (eV)
1	O1-C2-C3-C4 6°; C2-C3-C4-O5 -63°; C3-C4-O5-H14 67°; C2-C3-C6-C7 -169°; hydrogen bond O5-H···O1 2.17 Å	0.000
2	O1-C2-C3-C4 3°; C2-C3-C4-O5 60°; C3-C4-O5-H14 -68°; C2-C3-C6-C7 -55°; hydrogen bond O5-H···O1 2.17 Å	0.058
3	O1-C2-C3-C4 8°; C2-C3-C4-O5 -65°; C3-C4-O5-H14 67°; C2-C3-C6-C7 -60°; hydrogen bond O5-H···O1 2.19 Å	0.073
4	O1-C2-C3-C4 128°; C2-C3-C4-O5 -60°; C3-C4-O5-H14 -63°; C2-C3-C6-C7 -70°	0.098
5	O1-C2-C3-C4 116°; C2-C3-C4-O5 62°; C3-C4-O5-H14 -178°; C2-C3-C6-C7 -67°	0.111

## O=C[C@H](CO)[C@H]1CO1

conformer	shape	energy above the lowest (eV)
1	O1-C2-C3-C4 1°; C2-C3-C4-O5 -62°; C3-C4-O5-H13 69°; C2-C3-C6-C7 -137°; hydrogen bond O5-H···O1 2.20 Å	0.000
2	O1-C2-C3-C4 -5°; C2-C3-C4-O5 62°; C3-C4-O5-H13 -66°; C2-C3-C6-C7 -140°; hydrogen bond O5-H···O1 2.16 Å	0.019
3	O1-C2-C3-C4 138°; C2-C3-C4-O5 -64°; C3-C4-O5-H13 -71°; C2-C3-C6-C7 49°; hydrogen bond O5-H···O8 2.08 Å	0.079
4	O1-C2-C3-C4 -1°; C2-C3-C4-O5 175°; C3-C4-O5-H13 -178°; C2-C3-C6-C7 -142°	0.087
5	O1-C2-C3-C4 156°; C2-C3-C4-O5 -56°; C3-C4-O5-H13 -54°; C2-C3-C6-C7 6°; hydrogen bond O5-H···O8 2.00 Å	0.091

## O=C[C@H](CO)Cc1ccccc1

conformer	shape	energy above the lowest (eV)
1	O1-C2-C3-C4 0°; C2-C3-C4-O5 61°; C3-C4-O5-H17 -67°; C2-C3-C6-C7 -170°; C3-C6-C7-C8 70°; hydrogen bond O5-H···O1 2.18 Å	0.000
2	O1-C2-C3-C4 9°; C2-C3-C4-O5 -65°; C3-C4-O5-H17 68°; C2-C3-C6-C7 -59°; C3-C6-C7-C8 -74°; hydrogen bond O5-H···O1 2.17 Å	0.004
3	O1-C2-C3-C4 -1°; C2-C3-C4-O5 61°; C3-C4-O5-H17 -67°; C2-C3-C6-C7 -64°; C3-C6-C7-C8 -70°; hydrogen bond O5-H···O1 2.16 Å	0.007
4	O1-C2-C3-C4 -4°; C2-C3-C4-O5 64°; C3-C4-O5-H17 -69°; C2-C3-C6-C7 68°; C3-C6-C7-C8 -85°; hydrogen bond O5-H···O1 2.19 Å	0.019
5	O1-C2-C3-C4 -3°; C2-C3-C4-O5 177°; C3-C4-O5-H17 -176°; C2-C3-C6-C7 68°; C3-C6-C7-C8 92°	0.064

## O=C[C@H](COC(F)(F)F)C(=O)O

conformer	shape	energy above the lowest (eV)
1	O1-C2-C3-C4 15°; C2-C3-C4-O5 73°; C3-C4-O5-C6 -173°; C4-O5-C6-F7 60°; C2-C3-C10-O11 122°	0.000
2	O1-C2-C3-C4 -29°; C2-C3-C4-O5 -72°; C3-C4-O5-C6 180°; C4-O5-C6-F7 -59°; C2-C3-C10-O11 -6°	0.002
3	O1-C2-C3-C4 150°; C2-C3-C4-O5 -58°; C3-C4-O5-C6 -174°; C4-O5-C6-F7 -59°; C2-C3-C10-O11 162°; hydrogen bond O12-H···O1 1.76 Å	0.030
4	O1-C2-C3-C4 168°; C2-C3-C4-O5 62°; C3-C4-O5-C6 -171°; C4-O5-C6-F7 64°; C2-C3-C10-O11 142°; hydrogen bond O12-H···O1 1.82 Å	0.033
5	O1-C2-C3-C4 -20°; C2-C3-C4-O5 -69°; C3-C4-O5-C6 177°; C4-O5-C6-F7 -60°; C2-C3-C10-O11 171°	0.043